Calculated conformers (gas phase, atoms numbered as in the SMILES, hydrogens last, from a machine-learned potential, ±0.1 kcal/mol):

S[C@H]1CO[C@@H](C2CC2)C1:

conformer	shape	energy above the lowest (kcal/mol)
1	H10-S1-C2-C3 -62°; O4-C5-C6-C7 39°	0.00
2	H10-S1-C2-C3 69°; O4-C5-C6-C7 -32°	0.16
3	H10-S1-C2-C3 -45°; O4-C5-C6-C7 -149°	0.32
4	H10-S1-C2-C3 -61°; O4-C5-C6-C7 -84°	0.34
5	H10-S1-C2-C3 67°; O4-C5-C6-C7 -84°	0.48

S[C@H]1CO[C@H](Cl)C1:

conformer	shape	energy above the lowest (kcal/mol)
1	H8-S1-C2-C3 -60°	0.00
2	H8-S1-C2-C3 72°	0.25
3	H8-S1-C2-C3 170°	0.31
4	H8-S1-C2-C3 -51°	0.72

S[C@H]1CO[C@@H](Cl)C1:

conformer	shape	energy above the lowest (kcal/mol)
1	H8-S1-C2-C3 -62°	0.00
2	H8-S1-C2-C3 70°	1.09
3	H8-S1-C2-C3 165°	1.53

S[C@H]1CO[C@H](S)C1:

conformer	shape	energy above the lowest (kcal/mol)
1	H8-S1-C2-C3 -49°; O4-C5-S6-H13 64°	0.00
2	H8-S1-C2-C3 -60°; O4-C5-S6-H13 57°	0.59
3	H8-S1-C2-C3 72°; O4-C5-S6-H13 57°	0.77
4	H8-S1-C2-C3 67°; O4-C5-S6-H13 61°	0.92
5	H8-S1-C2-C3 -60°; O4-C5-S6-H13 175°	2.11

[N-]=[N+]=NC(=O)[C@H]1C[C@H](C=O)CO1:

conformer	shape	energy above the lowest (kcal/mol)
1	N2-N3-C4-O5 1°; N3-C4-C6-C7 84°; C7-C8-C9-O10 8°	0.00
2	N2-N3-C4-O5 1°; N3-C4-C6-C7 88°; C7-C8-C9-O10 0°	0.81
3	N2-N3-C4-O5 1°; N3-C4-C6-C7 86°; C7-C8-C9-O10 -115°	1.18
4	N2-N3-C4-O5 -3°; N3-C4-C6-C7 169°; C7-C8-C9-O10 -116°	2.16

[N-]=[N+]=NC(=O)[C@H]1C[C@@H](Cl)CO1:

conformer	shape	energy above the lowest (kcal/mol)
1	N2-N3-C4-O5 1°; N3-C4-C6-C7 -79°	0.00
2	N2-N3-C4-O5 -2°; N3-C4-C6-C7 -129°	0.00
3	N2-N3-C4-O5 1°; N3-C4-C6-C7 79°	0.04
4	N2-N3-C4-O5 2°; N3-C4-C6-C7 67°	0.04